## Conformers (calculated, isolated molecules, atoms numbered as in the SMILES, hydrogens last, ±0.1 kcal/mol)

### CO[C@@]1(C(=O)N(C)C)O[C@](Cl)(S(N)(=O)=O)C[C@@H]1Cc1nnn[nH]1

conformer: shape | ΔE (kcal/mol)
- 1: C1-O2-C3-C4 -57°; O2-C3-C4-O5 126°; C3-C4-N6-C7 -10°; O9-C10-S12-N13 44°; C10-S12-N13-H33 71°; hydrogen bond N23-H···O14 2.10 Å | 0.00
- 2: C1-O2-C3-C4 -57°; O2-C3-C4-O5 127°; C3-C4-N6-C7 -175°; O9-C10-S12-N13 176°; C10-S12-N13-H33 -95°; hydrogen bond N23-H···O14 2.08 Å | 4.66
- 3: C1-O2-C3-C4 176°; O2-C3-C4-O5 -120°; C3-C4-N6-C7 9°; O9-C10-S12-N13 62°; C10-S12-N13-H33 -63° | 5.09

### C[C@@H]1CO[C@H](S(C)(=O)=O)C1

conformer: shape; ΔE (kcal/mol)
- 1: O4-C5-S6-C7 55°; 0.00
- 2: O4-C5-S6-C7 50°; 1.98
- 3: O4-C5-S6-C7 -50°; 3.57
- 4: O4-C5-S6-C7 179°; 4.33
- 5: O4-C5-S6-C7 -52°; 4.83

### Cc1ccc(CO[SiH2]CN)cc1

conformer: shape | ΔE (kcal/mol)
- 1: C4-C5-C6-O7 56°; C5-C6-O7-Si8 86°; C6-O7-Si8-C9 -61°; O7-Si8-C9-N10 -57°; Si8-C9-N10-H24 -177° | 0.00
- 2: C4-C5-C6-O7 -109°; C5-C6-O7-Si8 56°; C6-O7-Si8-C9 -80°; O7-Si8-C9-N10 -166°; Si8-C9-N10-H24 70° | 0.54
- 3: C4-C5-C6-O7 -119°; C5-C6-O7-Si8 64°; C6-O7-Si8-C9 58°; O7-Si8-C9-N10 -71°; Si8-C9-N10-H24 -175° | 0.56
- 4: C4-C5-C6-O7 -69°; C5-C6-O7-Si8 -59°; C6-O7-Si8-C9 81°; O7-Si8-C9-N10 -174°; Si8-C9-N10-H24 73° | 0.70
- 5: C4-C5-C6-O7 107°; C5-C6-O7-Si8 -71°; C6-O7-Si8-C9 103°; O7-Si8-C9-N10 -68°; Si8-C9-N10-H24 -54° | 0.94

### NC[C@@H]1CC[C@@H]1CCl

- 1: H9-N1-C2-C3 180°; N1-C2-C3-C4 171°; C5-C6-C7-Cl8 73° | 0.00
- 2: H9-N1-C2-C3 -64°; N1-C2-C3-C4 -175°; C5-C6-C7-Cl8 -179° | 0.43
- 3: H9-N1-C2-C3 65°; N1-C2-C3-C4 173°; C5-C6-C7-Cl8 -41° | 0.65
- 4: H9-N1-C2-C3 -65°; N1-C2-C3-C4 -72°; C5-C6-C7-Cl8 68° | 0.86
- 5: H9-N1-C2-C3 -63°; N1-C2-C3-C4 -180°; C5-C6-C7-Cl8 73° | 0.89